**Calculated geometry (gas phase, Å, at the energy minimum)**

27
C8H10F4N2O3
H 3.134 0.386 -2.559
C 1.482 1.513 0.125
H 1.179 -0.052 1.610
C -2.966 -0.463 0.287
F -2.725 -1.774 0.095
C 2.393 0.580 -0.681
C 0.640 0.754 1.121
H 0.248 1.439 1.871
H -0.427 0.800 -1.721
F -4.090 -0.373 1.003
H 1.285 -2.442 0.407
H -1.686 -0.338 1.942
O 2.883 -0.417 -0.181
H -2.121 1.226 1.222
N 2.614 0.986 -1.946
O -0.015 -1.220 -1.601
C -1.822 0.202 1.008
H 2.101 2.283 0.585
C -0.508 0.262 0.222
N -0.607 1.283 -0.841
O 0.529 2.182 -0.686
C -0.122 -1.094 -0.404
H 2.064 1.737 -2.323
F -3.207 0.064 -0.912
C 0.208 -2.284 0.470
H -0.328 -3.151 0.093
F -0.133 -2.088 1.795

Structure: NC(=O)[C@@H]1C[C@](CC(F)(F)F)(C(=O)CF)NO1

39
C12H23N3O
N 4.710 -0.517 2.806
H 0.432 0.851 2.736
H -1.585 -1.955 -0.500
H -3.431 -0.220 -0.139
C -3.657 1.986 -2.549
C -2.134 1.705 -2.578
H 2.412 -2.337 1.746
H 1.376 -1.128 3.252
H 0.100 0.122 -1.971
N -4.212 1.301 -1.372
C -0.856 -0.352 -1.734
C 0.959 0.099 0.730
N 2.033 -0.526 2.778
H 4.060 -0.145 3.477
C 1.304 0.582 2.140
C -1.890 0.719 -1.421
H -1.168 -0.874 -2.643
H -1.545 2.614 -2.461
H 0.799 0.946 0.060
H -3.897 3.047 -2.510
O 4.903 -1.852 0.979
H 3.001 0.048 0.017
C 2.241 -0.652 0.366
C 4.217 -1.261 1.794
H 5.702 -0.484 2.949
H -1.573 1.287 -0.540
H -4.154 1.925 -0.576
H -4.130 1.575 -3.440
C -0.283 -0.790 0.736
H -3.536 -0.611 -1.857
H 2.112 -1.401 -0.410
H -1.122 -0.208 1.128
H -0.133 -1.615 1.441
C -0.663 -1.381 -0.621
C 2.698 -1.285 1.702
H 1.959 1.454 2.087
H -1.844 1.251 -3.527
C -3.300 0.184 -1.142
H 0.097 -2.100 -0.934

Structure: NC(=O)[C@@H]1C[C@@H](CCC[C@H]2CCNC2)CN1

39
C12H23N3O
N 3.076 -2.625 2.723
C 0.690 -0.332 -0.824
H 4.288 -1.531 1.381
H 1.296 -3.497 3.454
C 0.189 1.037 -1.261
H 2.492 -2.211 -0.006
H 1.115 -0.863 -1.681
H -3.975 1.071 -1.268
H 1.037 1.641 -1.599
C 1.640 -2.573 2.994
O -2.590 -0.132 0.808
C -2.119 0.230 -2.035
H -1.829 2.475 -3.642
H -0.387 0.621 -3.290
C 1.731 -0.234 0.282
H 0.812 -3.282 1.126
H -1.950 -0.713 -1.525
N -2.495 2.558 -1.615
C -2.898 1.213 -1.163
H 1.322 0.361 1.107
C 2.160 -1.588 0.826
H -2.316 2.975 0.530
C 1.045 -2.332 1.604
H -2.221 2.047 2.014
H -0.149 -0.930 -0.465
N -2.462 2.122 1.044
H -0.675 3.189 -2.507
C -0.850 1.013 -2.382
H 3.218 -0.523 2.377
H 2.607 0.310 -0.088
H -0.220 1.558 -0.392
H 0.124 -1.752 1.655
H 1.376 -1.738 3.658
C -1.425 2.408 -2.629
H 3.622 -2.560 3.571
C -2.615 0.988 0.326
C 3.303 -1.483 1.843
H -3.283 3.051 -2.005
H -2.682 0.032 -2.948

Structure: NC(=O)[C@@H]1C[C@H](CCC[C@@H]2CCNC2)CN1

39
C12H23N3O
H 0.467 2.236 1.433
H -0.581 0.713 3.096
C -0.858 0.968 0.328
H -1.334 -0.957 -5.326
H -0.782 -1.948 4.098
H 0.639 0.294 -1.723
H 2.796 -2.572 3.228
O 0.798 -0.572 -4.034
C 1.548 -1.694 1.689
H 0.857 -1.351 4.440
H 1.258 1.933 -1.756
C 0.228 -1.869 3.698
C 0.362 1.334 -1.897
N 0.755 -3.179 3.335
H 2.345 -0.952 1.633
H -1.549 3.020 -3.250
H -0.671 2.827 -0.724
H 1.332 -2.018 0.673
C -0.209 1.489 -3.327
H -2.314 0.562 -1.894
C -2.011 1.613 -1.863
H 0.954 -3.747 4.147
H 0.388 2.173 -3.930
H -2.058 0.534 -4.737
H -0.589 -1.407 1.792
C 0.305 0.400 2.535
C -0.783 1.765 -0.965
C 0.287 -1.113 2.371
N -1.285 -0.104 -4.802
C -0.177 0.157 -4.078
N -1.581 2.010 -3.208
H 2.291 -3.746 2.003
C 1.968 -2.878 2.575
H -0.964 -0.090 0.070
H 1.261 0.878 0.667
C 0.363 1.169 1.218
H -1.758 1.248 0.885
H 1.172 0.671 3.144
H -2.869 2.202 -1.544

Structure: NC(=O)[C@@H]1C[C@H](CCC[C@H]2CCNC2)CN1

50
C15H29N3O2S
H 0.014 -0.110 -0.602
N -2.356 -0.726 -1.955
H 3.635 2.228 4.369
H -3.119 -1.309 -2.289
H -1.492 0.522 0.081
H -1.444 0.230 -5.070
H -1.735 2.165 -3.528
O -3.636 1.604 -2.916
H 0.537 3.615 2.730
C 0.819 0.212 2.064
C 1.572 -0.353 3.270
H 0.651 2.042 4.810
H 1.531 0.293 1.235
H 0.921 -0.357 4.148
N 1.706 -2.222 -0.796
H 3.298 0.722 2.601
C -1.736 -1.395 -0.809
C 0.161 1.569 2.293
H 1.055 -2.466 -0.066
H 2.600 -1.833 -0.556
C 2.872 0.404 3.556
H -0.070 -1.703 -4.292
H -1.630 -3.385 -1.200
C -1.423 -0.531 -3.080
H -0.285 1.899 1.353
H 0.054 -3.597 -2.599
C 2.742 1.610 4.487
C -2.597 1.582 -3.876
C -2.134 0.176 -4.224
H 1.678 3.447 4.737
C 1.498 2.476 4.273
C -0.152 -2.559 -2.326
H -0.621 0.124 -2.725
H -1.606 -2.497 -3.906
H -2.994 -0.420 -4.546
S -0.400 -1.043 1.558
H -2.985 2.075 -4.766
H -3.363 0.989 -2.221
C 1.082 2.674 2.815
H 3.599 -0.284 3.990
H 2.747 1.266 5.524
C 1.240 -1.978 -2.041
C -0.811 -1.857 -3.509
H -2.546 -1.700 -0.145
H 1.962 2.773 2.173
H 1.809 -1.396 3.055
H -0.663 1.435 3.000
C -0.889 -0.374 -0.049
O 1.889 -1.420 -2.908
N -0.984 -2.613 -1.120

Structure: NC(=O)[C@@H]1C[C@@H](CCO)N[C@H](CSC2CCCCCC2)N1

50
C15H29N3O2S
H -0.318 -1.079 0.013
H 3.372 4.017 -1.846
H -4.225 -1.018 2.791
C 3.200 3.177 -1.171
H 2.174 1.715 1.160
C -1.158 -1.325 -0.647
N -1.652 -0.068 -1.208
H -4.417 -3.397 3.289
H 2.848 3.609 -0.230
H 4.803 1.978 -1.917
H 4.479 1.903 1.107
C 4.546 1.401 0.137
C 2.121 2.279 -1.779
H -0.573 0.759 1.234
H 5.515 0.898 0.117
C -1.168 1.478 0.674
H 0.804 0.660 -1.318
O -0.388 -3.410 -1.548
C 4.529 2.452 -0.969
H -2.389 -0.290 -1.871
C -0.559 -2.219 -1.727
C -2.204 -2.065 0.176
H -4.064 -0.013 0.167
O -2.435 -2.830 3.548
H -1.683 2.097 1.407
H -1.949 -0.909 1.955
C 2.055 0.926 0.414
S -0.076 2.584 -0.243
N -0.225 -1.580 -2.874
H 5.311 3.185 -0.756
H 3.672 -0.430 0.797
H -2.767 1.593 -0.715
H -4.752 -1.909 1.365
N -3.211 0.149 0.693
H 3.420 -0.132 -0.905
H -0.328 -0.583 -2.933
H 2.605 1.572 -2.458
C 3.436 0.353 0.075
C -3.905 -1.738 2.037
H 0.250 -2.098 -3.589
H -3.333 -3.814 1.957
C -2.755 -1.129 1.250
H 1.440 2.871 -2.394
H 1.453 0.150 0.889
C -2.240 0.803 -0.181
C 1.275 1.482 -0.779
C -3.560 -3.051 2.705
H -3.016 -2.393 -0.483
H -2.205 -3.658 3.970
H -1.754 -2.954 0.615

Structure: NC(=O)[C@@H]1C[C@H](CCO)N[C@@H](CSC2CCCCCC2)N1